# Reaction enthalpies from bond strengths (computed, gas phase, 298.15 K, bond dissociation enthalpies in kJ/mol, machine-learned potential, ±2 kJ/mol)

COC(=O)C1COCO1 + methane, C → ethane, CC + O=C(O)C1COCO1: ΔH -33.6 kJ/mol
  broken: C-O in COC(=O)C1COCO1 370.1, C-H in methane, C 438.0
  formed: C-C in ethane, CC 376.5, O-H in O=C(O)C1COCO1 465.2